## Conformers (calculated, gas phase, atoms numbered as in the SMILES, hydrogens last, from a machine-learned potential, ±0.1 kcal/mol)

### OB(O)[C@H]1C[C@H](COc2ccnnc2)N1

{"conformer": "1", "shape": "H16-O1-B2-O3 -180°; O1-B2-O3-H17 -179°; O1-B2-C4-C5 -92°; C5-C6-C7-O8 -164°; C6-C7-O8-C9 180°; hydrogen bond O1-H···N15 2.17 Å", "energy_above_the_lowest_kcal_per_mol": 0.00}
{"conformer": "2", "shape": "H16-O1-B2-O3 0°; O1-B2-O3-H17 -178°; O1-B2-C4-C5 -90°; C5-C6-C7-O8 -41°; C6-C7-O8-C9 -97°", "energy_above_the_lowest_kcal_per_mol": 1.14}
{"conformer": "3", "shape": "H16-O1-B2-O3 0°; O1-B2-O3-H17 0°; O1-B2-C4-C5 -95°; C5-C6-C7-O8 73°; C6-C7-O8-C9 79°", "energy_above_the_lowest_kcal_per_mol": 3.94}
{"conformer": "4", "shape": "H16-O1-B2-O3 0°; O1-B2-O3-H17 0°; O1-B2-C4-C5 -100°; C5-C6-C7-O8 -175°; C6-C7-O8-C9 -78°", "energy_above_the_lowest_kcal_per_mol": 4.14}
{"conformer": "5", "shape": "H16-O1-B2-O3 1°; O1-B2-O3-H17 1°; O1-B2-C4-C5 -93°; C5-C6-C7-O8 -43°; C6-C7-O8-C9 -177°", "energy_above_the_lowest_kcal_per_mol": 4.83}

### OB(O)[C@H]1C[C@H](F)C[C@H]1C(F)F

{"conformer": "1", "shape": "H13-O1-B2-O3 178°; O1-B2-O3-H14 0°; O1-B2-C4-C5 15°; C8-C9-C10-F11 -52°", "energy_above_the_lowest_kcal_per_mol": 0.00}
{"conformer": "2", "shape": "H13-O1-B2-O3 -1°; O1-B2-O3-H14 -176°; O1-B2-C4-C5 -13°; C8-C9-C10-F11 179°", "energy_above_the_lowest_kcal_per_mol": 0.58}
{"conformer": "3", "shape": "H13-O1-B2-O3 -1°; O1-B2-O3-H14 176°; O1-B2-C4-C5 -6°; C8-C9-C10-F11 59°", "energy_above_the_lowest_kcal_per_mol": 1.68}
{"conformer": "4", "shape": "H13-O1-B2-O3 5°; O1-B2-O3-H14 -4°; O1-B2-C4-C5 -41°; C8-C9-C10-F11 -60°", "energy_above_the_lowest_kcal_per_mol": 3.01}

### OB(O)[C@H]1C[C@H](F)C[C@@H]1C(F)F

{"conformer": "1", "shape": "H13-O1-B2-O3 -179°; O1-B2-O3-H14 -1°; O1-B2-C4-C5 -178°; C8-C9-C10-F11 -177°", "energy_above_the_lowest_kcal_per_mol": 0.00}
{"conformer": "2", "shape": "H13-O1-B2-O3 -2°; O1-B2-O3-H14 1°; O1-B2-C4-C5 104°; C8-C9-C10-F11 64°", "energy_above_the_lowest_kcal_per_mol": 4.78}
{"conformer": "3", "shape": "H13-O1-B2-O3 1°; O1-B2-O3-H14 -2°; O1-B2-C4-C5 -146°; C8-C9-C10-F11 -57°", "energy_above_the_lowest_kcal_per_mol": 5.67}
{"conformer": "4", "shape": "H13-O1-B2-O3 2°; O1-B2-O3-H14 -2°; O1-B2-C4-C5 -68°; C8-C9-C10-F11 -179°", "energy_above_the_lowest_kcal_per_mol": 5.97}